Bonds broken and formed, computed (isolated molecules, 298.15 K, bond dissociation enthalpies in kJ/mol, ±2 kJ/mol):

C=CC=CNC(C)=O + S (hydrogen sulfide) -> CC(=O)NS + C=CC=C (1,3-butadiene); broken N-C in C=CC=CNC(C)=O 465.3, S-H in S (hydrogen sulfide) 380.5; formed N-S in CC(=O)NS 303.6, C-H in C=CC=C (1,3-butadiene) 467.6; ΔH 845.8 - 771.2 = 74.6 kJ/mol

C=CC=COC + N (ammonia) -> C=CC=CN + CO (methanol); broken C-O in C=CC=COC 424.8, N-H in N (ammonia) 448.6; formed C-N in C=CC=CN 432.3, O-H in CO (methanol) 438.1; ΔH 873.4 - 870.4 = 3.0 kJ/mol

C=CC=COC(F)(F)F + [H][H] (hydrogen) -> C=COC(F)(F)F + C=C (ethylene); broken C-C in C=CC=COC(F)(F)F 498.6, H-H in [H][H] (hydrogen) 435.4; formed C-H in C=COC(F)(F)F 481.0, C-H in C=C (ethylene) 462.1; ΔH 934.0 - 943.1 = -9.1 kJ/mol

C=CC=C[Si](C)(C)C + BrBr (bromine) -> C=CBr + C[Si](C)(C)C=CBr; broken C-C in C=CC=C[Si](C)(C)C 467.4, Br-Br in BrBr (bromine) 192.5; formed C-Br in C=CBr 333.9, C-Br in C[Si](C)(C)C=CBr 325.1; ΔH 659.9 - 659.0 = 0.9 kJ/mol